**Reaction enthalpies from bond strengths, computed (gas phase, 298.15 K, bond dissociation enthalpies in kJ/mol, ±2 kJ/mol)**

O=C(O)CC1C=CCCC1 + bromine (BrBr) -> O=C(O)CC1C=CCC(Br)C1 + hydrogen bromide (Br)
Broken: C-H in O=C(O)CC1C=CCCC1 413.0, Br-Br in bromine (BrBr) 192.5
Formed: C-Br in O=C(O)CC1C=CCC(Br)C1 298.2, H-Br in hydrogen bromide (Br) 364.7
ΔH = 605.5 - 662.9 = -57.4 kJ/mol

O=C(O)CC1CCC=CC1C(=O)O + hydrogen sulfide (S) -> O=C(O)CS + O=C(O)C1C=CCCC1
Broken: C-C in O=C(O)CC1CCC=CC1C(=O)O 362.4, S-H in hydrogen sulfide (S) 380.5
Formed: C-S in O=C(O)CS 287.3, C-H in O=C(O)C1C=CCCC1 419.4
ΔH = 742.9 - 706.7 = 36.2 kJ/mol